## Conformers, calculated (isolated molecules, atoms numbered as in the SMILES, hydrogens last, ±0.4 kJ/mol)

### CC(=O)O[C@@H](N)C(=O)OC[N+](=O)[O-]

conformer: shape | relative energy (kJ/mol)
- 1: C1-C2-O4-C5 179°; C2-O4-C5-N6 -179°; O4-C5-N6-H18 59°; O4-C5-C7-O8 -39°; C5-C7-O9-C10 178° | 0.00
- 2: C1-C2-O4-C5 -179°; C2-O4-C5-N6 -178°; O4-C5-N6-H18 61°; O4-C5-C7-O8 148°; C5-C7-O9-C10 -173° | 4.13
- 3: C1-C2-O4-C5 177°; C2-O4-C5-N6 176°; O4-C5-N6-H18 -67°; O4-C5-C7-O8 -36°; C5-C7-O9-C10 173° | 6.04

### O=C([C@@H]1[C@@H](CO)NCC[C@H]1SCB(O)O)N(/C=N\O)c1nncs1

- 1: O1-C2-C3-C4 65°; C3-C4-C5-O6 -66°; C4-C5-O6-H29 -61°; C9-C10-S11-C12 -150°; C10-S11-C12-B13 51°; C2 on C3 equatorial; C5 on C4 equatorial; S11 on C10 equatorial; hydrogen bond O14-H···O1 1.90 Å | 0.00
- 2: O1-C2-C3-C4 63°; C3-C4-C5-O6 -180°; C4-C5-O6-H29 75°; C9-C10-S11-C12 -103°; C10-S11-C12-B13 -64°; C2 on C3 equatorial; C5 on C4 equatorial; S11 on C10 equatorial | 14.23

### O=C([C@@H]1[C@@H](SCB(O)O)CCN[C@@H]1CO)N(/C=N/O)c1nncs1

- 1: O1-C2-C3-C4 46°; C3-C4-S5-C6 66°; C4-S5-C6-B7 -137°; S5-C6-B7-O8 -165°; C6-B7-O8-H29 4°; C2 on C3 equatorial; S5 on C4 equatorial; C14 on C13 axial | 0.00
- 2: O1-C2-C3-C4 83°; C3-C4-S5-C6 -155°; C4-S5-C6-B7 -158°; S5-C6-B7-O8 -157°; C6-B7-O8-H29 -177°; C2 on C3 axial; S5 on C4 axial; C14 on C13 equatorial | 2.90
- 3: O1-C2-C3-C4 46°; C3-C4-S5-C6 -162°; C4-S5-C6-B7 148°; S5-C6-B7-O8 -27°; C6-B7-O8-H29 3° | 22.89

### COC(=O)c1cccc(/C=C\C[N+](=O)[O-])c1

- 1: C1-O2-C3-O4 0°; O2-C3-C5-C6 1°; C8-C9-C10-C11 -43°; C10-C11-C12-N13 112°; C11-C12-N13-O14 82° | 0.00
- 2: C1-O2-C3-O4 0°; O2-C3-C5-C6 -180°; C8-C9-C10-C11 -41°; C10-C11-C12-N13 111°; C11-C12-N13-O14 -102° | 0.48
- 3: C1-O2-C3-O4 0°; O2-C3-C5-C6 178°; C8-C9-C10-C11 140°; C10-C11-C12-N13 112°; C11-C12-N13-O14 -100° | 0.59
- 4: C1-O2-C3-O4 0°; O2-C3-C5-C6 -1°; C8-C9-C10-C11 141°; C10-C11-C12-N13 -137°; C11-C12-N13-O14 122° | 2.47